Computed bond dissociation enthalpies of CN(C)C1CC(S(C)(=O)=O)OC1=O (gas phase, 298.15 K, ±0.6 kcal/mol)

bond  radicals formed                                         bond dissociation enthalpy (kcal/mol)
C-N   [CH3] (methyl radical) + C[N]C1CC(S(C)(=O)=O)OC1=O      77.7
C-N   C[N]C + CS(=O)(=O)C1C[CH]C(=O)O1                        73.7
C-S   CN(C)C1C[CH]OC1=O + C[S](=O)=O                          69.1
C-S   CN(C)C1CC([S](=O)=O)OC1=O + [CH3] (methyl radical)      73.0
C-H   [CH2]N(C)C1CC(S(C)(=O)=O)OC1=O + [H] (hydrogen atom)    95.0
C-H   CN(C)[C]1CC(S(C)(=O)=O)OC1=O + [H] (hydrogen atom)      79.3
C-H   CN(C)C1[CH]C(S(C)(=O)=O)OC1=O + [H] (hydrogen atom)     99.0
C-H   CN(C)C1C[C](S(C)(=O)=O)OC1=O + [H] (hydrogen atom)      99.0
C-H   [CH2]S(=O)(=O)C1CC(N(C)C)C(=O)O1 + [H] (hydrogen atom)  105.6